Computed forces (±0.009 eV/Å), one bond to hydrogen stretched or pressed. Atoms in the order of the SMILES, hydrogens last

molecule                           bond    relaxed length (Å)  length (Å)  force on H, away from its neighbour (eV/Å)  energy above the relaxed shape (eV)
C=C[C@@H](O/C=C/[S@@](C)=O)C(=C)C  C1–H14  1.079               1.403       -4.885                                      1.063
C[S@@](=O)C=C=CC(=O)O              C1–H10  1.088               1.415       -4.572                                      1.007
N#CC/C=N\COC(F)(F)F                C3–H12  1.090               1.418       -4.465                                      0.992
C[S@@](=O)C[C@@H](C#N)CC#N         C1–H13  1.087               1.304       -4.071                                      0.542
C=C[C@@H]([SiH3])N/C=C/CC          C1–H11  1.082               0.952       6.665                                       0.380
C#CCOC(=O)/C=C\N                   C1–H10  1.062               1.273       -4.788                                      0.615
C/N=C(/CCCO)[S@@](C)=O             C1–H13  1.092               1.004       3.699                                       0.150
C=CCC#CCC(N)=O                     C6–H15  1.089               1.003       3.706                                       0.148